Calculated enthalpies of isomers of C11H10N4O2S (gas phase, 298.15 K, machine-learned potential, ±3 kJ/mol)

isomer: ΔH relative to the lowest isomer listed (kJ/mol)
- NC(=O)c1ccnc(C(=O)CCc2cscn2)n1: 0
- CCc1ccc(C(=O)NC(=O)c2nncs2)cn1: 57
- O=C(Nc1cccc2ncnnc12)[C@H]1OCCS1: 130